## Geometry, calculated (gas phase, Å, at the energy minimum)

30
C8H12ClN5O3S
O 2.001 -0.028 3.633
Cl -0.477 -2.474 0.090
N 0.639 0.759 -5.572
H -1.565 1.536 1.556
N 0.794 -0.300 -3.666
N -0.491 0.154 -1.340
O -0.469 -0.238 3.799
C 0.627 -0.314 1.439
C 0.548 1.215 1.211
H -1.411 -1.012 1.659
H 1.022 -2.576 4.394
C -0.682 -0.879 0.862
O -1.662 1.851 -2.330
H -0.845 2.158 -4.926
H 0.085 -0.645 -1.565
H 0.052 -2.859 2.921
C -0.878 1.462 0.712
H 1.277 1.493 0.453
H 1.503 -0.758 0.970
N 1.236 -0.251 -4.870
C -1.214 0.200 -0.079
N -0.117 0.692 -3.552
C -0.193 1.325 -4.737
C 0.935 -2.376 3.328
C -0.846 0.963 -2.348
H 0.782 1.777 2.113
H -0.979 2.358 0.106
H -2.282 0.086 -0.264
H 1.835 -2.692 2.808
S 0.775 -0.625 3.194
SMILES: CS(=O)(=O)[C@@H]1CC[C@@H](NC(=O)n2cnnn2)[C@H]1Cl

20
C8H8FNO2
N -2.055 0.432 1.258
H -3.145 -2.397 -0.192
C -0.094 1.774 1.048
H 0.617 1.506 1.827
H -0.784 2.533 1.407
H 2.928 1.173 -1.573
C -1.270 -1.438 -0.638
O 1.939 -0.328 0.861
C 3.026 0.142 -1.238
C -2.823 -0.618 0.970
H -0.939 -2.147 -1.383
H -3.755 -0.689 1.513
C -2.482 -1.572 0.022
C -0.459 -0.363 -0.321
F 0.628 2.306 -0.013
C -0.887 0.571 0.626
O 0.720 -0.233 -1.034
H 3.959 0.014 -0.702
C 1.884 -0.165 -0.325
H 2.991 -0.501 -2.113
SMILES: CC(=O)Oc1cccnc1CF

24
C10H8N4O2
N 2.117 -0.190 -2.663
C 1.202 3.042 -1.973
C -1.626 -0.895 1.427
H 1.104 -2.896 1.155
H -2.651 -0.957 1.756
C 0.252 0.342 0.531
C 0.511 -1.998 1.086
C 1.040 -0.808 0.607
O -2.566 -3.273 2.303
N -0.722 1.651 -1.925
H -1.085 0.735 -1.690
N 1.610 4.077 -2.283
C 0.821 1.624 -0.010
N -1.383 -3.273 1.997
O -0.637 -4.236 2.082
H 2.073 -0.775 0.291
H 1.877 1.714 0.240
H -0.832 1.783 -2.922
C -1.080 0.287 0.946
C 1.512 0.674 -2.189
C 0.680 1.728 -1.551
C -0.815 -2.017 1.486
H -1.691 1.178 0.897
H 0.292 2.482 0.401
SMILES: N#CC(N)(C#N)Cc1ccc([N+](=O)[O-])cc1

18
C6H9ClO2
H 1.130 1.525 0.271
O 1.691 0.535 1.982
C 1.243 -0.588 -0.100
C -1.488 0.541 -0.040
C -1.125 -0.637 -0.949
H -1.326 -1.575 -0.424
H -1.742 -0.624 -1.845
H 1.089 -1.507 0.471
H 0.580 -1.518 -1.923
H -2.512 0.470 0.319
C -0.558 0.590 1.141
H -1.377 1.471 -0.601
C 0.348 -0.640 -1.326
H 1.058 0.570 2.712
C 0.922 0.596 0.814
O -0.926 0.586 2.296
Cl 0.702 0.754 -2.414
H 2.293 -0.548 -0.384
SMILES: O=C1CC[C@@H](Cl)C[C@@H]1O

18
C6H9ClO2
H 0.673 1.909 0.146
C -0.365 0.564 -1.181
C 1.554 -0.049 0.316
H 0.991 -1.444 1.899
H 2.459 0.320 0.794
H -2.627 -1.338 -0.426
C -1.376 0.067 -0.144
H -0.820 1.354 -1.775
C 0.579 -0.588 1.372
O -1.225 -2.085 0.839
H -1.641 0.905 0.516
Cl 2.051 1.670 -1.716
C 0.897 1.055 -0.494
O -2.523 -0.437 -0.761
C -0.720 -0.988 0.727
H 1.845 -0.852 -0.363
H 0.365 0.196 2.104
H -0.117 -0.259 -1.854
SMILES: O=C1CC[C@@H](Cl)C[C@H]1O

47
C15H23N5O3Si
N -3.993 0.683 4.469
H 2.729 0.260 -2.038
N -3.048 1.705 2.728
H 1.198 1.124 -2.140
H 0.650 4.238 0.965
N 0.271 -3.880 0.018
H 2.456 2.966 -0.863
H -3.865 2.814 4.334
H -2.293 0.389 0.712
H -1.238 -1.592 2.775
H -3.084 -1.124 1.212
C -1.057 -0.917 1.935
N -3.036 0.384 2.616
Si 0.966 -1.165 -3.053
H 2.961 3.858 0.603
C -0.115 0.167 2.440
C 0.452 -1.943 -1.425
H -0.309 -0.295 -4.993
H -0.251 -0.094 -0.567
C -0.565 -0.791 -4.056
O 2.732 1.813 0.763
C 0.617 -3.301 -1.135
H 0.166 2.918 -0.113
C 1.856 0.433 -2.669
H 1.558 -3.262 -4.241
H -1.239 -0.135 -3.503
H 0.860 -0.264 2.672
C 2.078 -2.338 -3.984
O 2.133 1.880 2.094
C -3.658 1.855 3.897
H 2.415 -1.880 -4.915
C -0.258 -3.092 0.955
H -0.520 0.625 3.350
H 2.185 0.922 -3.588
C 0.874 3.222 0.654
C -0.113 -1.157 -0.418
C -2.408 -0.330 1.518
H -0.525 -3.578 1.888
N -3.584 -0.246 3.637
H 2.961 -2.599 -3.400
C 0.796 2.241 1.821
C 2.328 3.060 0.213
H -1.112 -1.704 -4.295
O 0.012 1.157 1.432
H 1.056 -3.966 -1.869
C -0.471 -1.723 0.803
H 0.433 2.661 2.763
SMILES: C[Si](C)(C)c1cncc([C@@H](CO[C@@H]2CCOO2)Cn2ncnn2)c1